Geometry, calculated (isolated molecules, Å, at the energy minimum)

C[C@]1(OC(=O)Nc2cn[nH]n2)CCN[C@H]1C(F)(F)F, C9H12F3N5O2

31
C[C@]1(OC(=O)Nc2cn[nH]n2)CCN[C@H]1C(F)(F)F
N -2.7635 -4.4142 -1.7521
C 0.0936 1.1876 0.5262
H -1.3837 2.4385 -0.4125
H 0.0004 -1.2442 -2.3249
N -1.2094 -3.3567 -2.9893
N -2.0550 -4.3727 -2.8604
N 1.5440 2.6052 1.6278
C -0.7804 -0.7805 -0.4953
O 0.0651 0.2635 -0.5774
N -0.6642 -1.5292 -1.6269
C -2.3618 -3.3359 -1.0779
H 2.4134 3.1101 1.7087
H -2.1452 -5.0710 -3.5744
F 2.3349 1.2843 -1.6771
O -1.5208 -1.0219 0.4265
C -1.3934 -2.6843 -1.8580
F 2.8262 0.2926 0.1777
H 1.0607 1.8332 3.5175
H -2.7556 -3.0795 -0.1150
H -1.0814 2.7959 1.2964
C 0.4223 0.5260 1.8767
H 2.3760 0.9630 2.7244
C 2.5015 1.4708 -0.3669
H 1.0188 2.9559 -0.3715
H -0.4819 0.3817 2.4594
C -1.1897 1.9975 0.5647
C 1.4245 1.4725 2.5575
C 1.2882 2.1301 0.2894
F 3.5743 2.2692 -0.2241
H -2.0254 1.3629 0.8458
H 0.8672 -0.4503 1.7051

Rotational constants (GHz): 0.834, 0.194, 0.172

C[C@H]1CCc2cc([C@H](O)c3ccnnn3)ncc21, C13H14N4O

32
C[C@H]1CCc2cc([C@H](O)c3ccnnn3)ncc21
N 1.0166 -0.7388 3.3004
H -1.0995 -0.9578 -3.6332
H -1.4641 -1.1776 2.8396
C 0.0848 -1.1096 -0.9575
N -1.6566 0.6452 0.2824
C -0.9544 -0.2385 0.9852
C -0.6484 -0.1866 -1.7068
N 2.4396 0.7070 4.3935
C -0.0639 -1.1505 0.4156
H 0.0246 0.8250 -4.9739
H -0.4792 2.2345 3.6747
C 0.0822 0.2123 3.2063
C -1.1936 -0.1772 2.4914
C 1.5131 1.6701 4.3252
C 0.2852 1.4758 3.7293
H 1.7975 2.6120 4.7726
C -0.2752 0.9944 -3.9401
H 0.4483 1.6685 -3.4807
O -2.2143 0.7304 2.7914
H 1.8127 -0.3605 -3.0629
H 1.1660 -1.6746 -4.0451
C 1.0001 -1.0860 -3.1449
C -1.5090 0.6716 -1.0512
H -2.0979 1.4094 -1.5813
N 2.1754 -0.4808 3.8838
H 0.4902 -1.8335 1.0445
C -0.3354 -0.3180 -3.1773
C 0.9537 -1.9375 -1.8650
H 1.9360 -2.1401 -1.4428
H -2.4618 1.1174 1.9337
H -1.2437 1.4937 -3.9531
H 0.4708 -2.8997 -2.0534

Rotational constants (GHz): 0.846, 0.237, 0.211

C[C@H]1CCc2cc([C@@H](O)c3ccnnn3)ncc21, C13H14N4O

32
C[C@H]1CCc2cc([C@@H](O)c3ccnnn3)ncc21
H -0.1162 1.1016 1.7611
N 3.5769 3.7499 0.8060
H 4.3967 0.6451 -0.2223
C -0.1226 -1.5874 -0.9652
N 2.2132 2.1810 1.8008
H -0.0572 -2.3663 -1.7142
H -2.3980 -2.8736 -2.4781
O 3.2369 -1.1560 0.9828
H -2.6264 -0.4074 -2.3105
H 2.7782 -1.6744 0.2995
H -3.0606 -3.0533 -0.8521
C -0.1602 0.3503 0.9850
C -3.5594 -0.3189 -0.3641
N 0.9982 -1.3416 -0.2696
C 3.8829 1.4454 0.2861
C -3.0667 -2.4257 -1.7438
C 2.8296 1.1928 1.1451
C 0.9738 -0.4008 0.6697
H -2.6667 1.6660 -0.1965
C -1.2932 -0.8931 -0.7314
C 2.3010 -0.2030 1.3967
C -1.3079 0.0889 0.2617
H -3.8858 -1.0679 0.3612
H -4.4472 0.1170 -0.8181
H 5.0211 3.1080 -0.4929
C 4.2189 2.7757 0.1508
H 2.1239 -0.2894 2.4721
N 2.5889 3.4367 1.6226
C -2.6723 0.7172 0.3459
H -4.0731 -2.4356 -2.1612
C -2.6441 -1.0086 -1.3947
H -2.9824 0.9275 1.3676

Rotational constants (GHz): 0.936, 0.229, 0.202